# Calculated geometry (isolated molecules, Å, at the energy minimum)

11
C2H4BrNO3
H -1.446 -0.439 0.585
H -0.574 -1.520 -0.548
C -0.264 0.602 -0.866
O 0.914 0.213 1.653
H -0.996 0.615 -1.667
O -0.299 1.808 -0.226
N 0.545 -0.788 1.045
Br 1.454 0.298 -1.807
O 0.962 -1.912 1.230
H 0.232 1.723 0.579
C -0.527 -0.601 0.022

Structure: O=[N+]([O-])C[C@@H](O)Br

13
C2H6BrNO2Si
O 2.379 0.717 -1.047
H 1.197 -0.373 0.824
H -1.269 0.635 2.305
Br 0.344 -2.147 -0.675
Si -1.191 -0.616 1.522
H -0.938 -1.762 2.405
N 1.279 0.833 -1.559
H -0.771 0.565 -1.321
C 0.244 -0.459 0.308
O 1.061 1.094 -2.729
H -2.433 -0.798 0.753
C 0.082 0.681 -0.661
H 0.016 1.629 -0.124

Structure: O=[N+]([O-])C[C@@H]([SiH3])Br

23
C9H9BrClNO2
H 1.934 0.348 2.507
C -0.689 1.419 -1.190
H 0.260 -1.035 -1.941
C 0.250 0.513 -0.449
H -2.029 -0.076 -1.955
C 0.609 -0.736 -0.962
C 1.554 0.064 1.538
H -2.704 1.550 -1.906
Cl -2.925 1.940 1.002
O 3.017 -3.155 1.291
H 0.443 1.865 1.204
H 1.722 -2.553 -0.617
N 2.762 -2.062 1.773
H -3.736 0.094 -0.191
H -0.743 2.380 -0.689
O 3.177 -1.658 2.848
C 1.888 -1.167 1.002
H -2.149 -0.220 0.533
C 0.727 0.903 0.801
C 1.430 -1.586 -0.239
Br 0.027 1.839 -2.964
C -2.086 0.838 -1.360
C -2.739 0.494 -0.035

Structure: O=[N+]([O-])c1ccc([C@@H](Br)CCCl)cc1

21
C8H8BrNO3
O 1.066 1.740 -3.524
H 1.519 0.044 -2.413
N -1.296 -2.251 2.754
C 0.466 -1.450 1.237
O -0.561 -3.184 3.042
C 0.565 1.497 -1.150
Br 2.256 2.359 -0.638
H 1.073 -2.281 1.560
C 0.117 0.538 -0.092
H -2.608 -0.139 1.836
H 1.922 -0.629 -0.096
H -0.183 0.356 -2.778
C 0.923 -0.530 0.307
C -1.156 0.678 0.459
H -0.133 2.323 -1.249
H 1.893 2.174 -3.293
C 0.761 0.827 -2.502
O -2.406 -2.063 3.227
H -1.783 1.506 0.157
C -0.806 -1.283 1.764
C -1.629 -0.233 1.395

Structure: O=[N+]([O-])c1ccc([C@@H](Br)CO)cc1

27
C12H10BrNO3
C -1.142 -1.407 -1.316
C 1.652 -0.232 2.222
C -0.555 0.869 -0.738
Br 0.738 3.537 2.281
O 0.149 -2.188 -4.526
H -0.986 -1.097 3.990
H 1.525 -2.068 3.524
C -0.550 2.008 0.247
H 1.594 1.959 0.575
O -0.428 0.420 2.700
H -0.525 2.961 -0.279
O -1.003 -3.397 -3.146
C 0.703 0.713 2.001
C 0.676 1.919 1.155
H -1.445 1.988 0.865
H -1.679 -0.454 0.524
C 0.143 -0.052 -2.867
H 0.576 1.939 -2.216
C -0.182 -0.733 3.378
H 2.639 -0.248 1.794
C 0.100 1.000 -1.963
C 1.071 -1.180 3.122
H -1.615 -2.350 -1.091
N -0.443 -2.360 -3.471
H 0.640 0.034 -3.820
C -1.173 -0.343 -0.425
C -0.481 -1.240 -2.522

Structure: O=[N+]([O-])c1ccc(C[C@@H](Br)c2ccco2)cc1

21
C7H9BBrNO2
C 0.959 2.008 -1.937
C 1.446 -0.048 -0.245
H -0.290 -2.076 -0.578
H -0.938 1.087 -2.338
H 3.303 0.988 0.050
H 0.789 2.838 -2.611
Br -2.780 0.672 0.383
H -1.450 -1.190 -1.566
C -0.797 -1.116 -0.698
B -0.806 -0.858 1.912
H 0.423 -1.879 3.007
O -0.815 0.171 2.788
N 2.128 2.007 -1.292
H -1.380 0.893 2.496
C 2.350 0.984 -0.462
H 1.695 -0.854 0.432
O -0.046 -1.957 2.173
C -0.011 1.025 -1.785
C 0.226 -0.036 -0.917
C -1.645 -0.920 0.562
H -2.361 -1.738 0.625

Structure: OB(O)[C@@H](Br)Cc1ccncc1